A distorted molecule, calculated positions (Å) and forces (eV/Å, ±0.009). Atoms in the order of the SMILES, hydrogens last

## CP(C)C(=N)CF

Energy above the relaxed shape: 1.238 eV

atom x y z Fx Fy Fz
C1 1.602 -0.937 0.137 -1.806 -2.939 0.693
P2 0.788 0.438 -0.703 -0.308 0.779 -0.390
C3 1.186 1.889 0.402 -2.993 -5.188 3.148
C4 -0.990 0.082 -0.267 0.138 2.963 1.142
N5 -1.626 1.005 0.458 -0.429 -3.147 -1.878
C6 -1.589 -1.166 -0.875 1.092 1.573 3.008
F7 -2.862 -1.228 -0.516 -2.512 -0.661 1.007
H8 1.203 -1.103 1.188 0.524 0.380 -1.043
H9 2.667 -0.825 0.195 0.490 -0.038 -0.223
H10 1.308 -1.948 -0.425 0.967 2.124 0.992
H11 0.565 2.644 0.148 -1.425 2.722 -0.853
H12 0.846 1.531 1.488 0.614 0.876 -2.078
H13 2.181 2.021 0.461 3.349 0.931 -0.273
H14 -2.643 0.674 0.486 1.375 0.634 0.136
H15 -1.602 -1.200 -1.878 0.713 0.157 -3.691
H16 -1.009 -1.959 -0.470 0.211 -1.167 0.303